# Geometry, calculated (isolated molecules, Å, at the energy minimum)

## C=CNc1cc(Cl)c(NN)nn1, C6H8ClN5

20
C=CNc1cc(Cl)c(NN)nn1
H 3.440 -0.038 3.747
C -1.641 -0.008 -1.073
N 2.004 -0.093 0.702
Cl -0.692 -0.159 -3.623
N -2.912 -0.034 -1.612
C 0.728 -0.122 -1.338
H -4.292 -0.504 -0.299
C -0.502 -0.098 -1.913
H -3.659 0.961 -0.074
H 1.261 0.067 2.626
N -1.516 0.068 0.237
H 4.295 -0.197 2.113
N -4.002 0.331 -0.793
C 3.376 -0.093 2.674
H -2.986 0.356 -2.536
H 2.817 -0.191 0.121
C 0.777 -0.061 0.075
H 1.625 -0.185 -1.936
N -0.306 0.034 0.822
C 2.184 -0.035 2.077

Rotational constants (GHz): 1.488, 0.454, 0.349

## C=CNc1cc(SCC=O)on1, C7H8N2O2S

20
C=CNc1cc(SCC=O)on1
C -0.809 -3.020 1.143
H 1.326 3.803 -2.236
H -1.067 -4.803 2.202
N -0.138 -1.823 0.932
C -0.482 -0.926 -0.041
C -0.499 -3.893 2.103
H -0.006 4.263 -0.126
C -0.530 0.819 -1.334
C 1.069 2.976 -1.572
H 0.312 -3.718 2.797
H 0.997 0.757 0.246
C 0.173 0.318 -0.287
S -0.423 2.265 -2.297
H 0.619 -1.577 1.542
C 0.798 3.511 -0.190
O 1.392 3.139 0.791
H 1.881 2.252 -1.558
N -1.483 -1.144 -0.861
O -1.513 -0.010 -1.703
H -1.617 -3.189 0.448

Rotational constants (GHz): 1.649, 0.415, 0.340

## C=CNc1ccc(NN)c(S(=O)(=O)[C@@H]2CC[C@@H](N)CCS2)c1, C14H22N4O2S2

44
C=CNc1ccc(NN)c(S(=O)(=O)[C@@H]2CC[C@@H](N)CCS2)c1
H -0.932 3.281 -0.444
N -1.032 3.188 0.558
C -2.550 1.979 2.050
H 5.788 -0.561 -0.900
C 3.500 0.641 -1.426
C 1.897 -1.886 -0.591
H 1.925 1.933 -2.157
H 5.742 -1.729 -2.022
C 3.406 -1.858 -0.802
N -3.843 -1.474 2.003
N -1.447 4.371 1.218
H -2.150 -1.183 -0.122
H 3.890 -1.739 0.171
H -4.624 -3.941 2.800
H -4.157 -1.502 2.956
H 1.612 -2.810 -0.088
S 1.304 -0.590 0.526
S -0.608 0.793 -1.270
H -3.850 0.818 3.273
H 3.716 -2.831 -1.195
C -3.130 -0.343 1.617
O -0.759 2.021 -2.014
H -0.633 4.956 1.335
H 1.097 1.690 0.046
H 4.128 1.299 -2.026
H -4.500 -4.652 1.093
H -2.641 2.864 2.659
C -2.313 -0.313 0.494
C -1.648 0.862 0.143
H -2.120 4.872 0.649
N 5.409 -0.796 -1.811
C -3.961 -2.637 1.268
H 1.328 -1.841 -1.519
C 3.946 -0.784 -1.748
C -4.381 -3.809 1.754
H 1.709 0.252 -2.561
C -1.751 2.037 0.903
C 2.033 0.924 -1.763
C -3.224 0.821 2.389
H 3.590 -1.009 -2.758
H 3.706 0.870 -0.376
C 1.061 0.801 -0.587
O -0.813 -0.457 -1.946
H -3.720 -2.531 0.220

Rotational constants (GHz): 0.340, 0.161, 0.126

## C=CNc1ccccc1CC1CCCCC1, C15H21N

37
C=CNc1ccccc1CC1CCCCC1
C 3.304 -0.982 -0.127
C 2.238 1.628 -3.340
H -2.378 0.122 -1.699
H -1.082 -2.148 0.063
H 0.448 -2.840 1.659
H 2.768 -3.077 2.487
H -0.571 -1.464 -1.455
C -0.484 -1.343 -0.369
H -1.188 2.261 1.666
H -0.251 -0.004 2.026
H 1.353 1.432 -3.929
H -0.448 0.807 -0.302
H 4.602 -1.877 1.314
C 2.557 -2.450 1.633
C 3.579 -1.776 0.979
C -2.471 0.188 -0.612
C 0.945 -1.511 0.071
H -4.091 1.616 -0.675
H 3.403 1.153 -1.655
C 1.991 -0.828 -0.581
N 1.693 -0.028 -1.678
H 0.773 -0.115 -2.070
H -3.635 2.611 1.573
C -1.855 1.447 1.965
H -1.952 1.500 3.050
H 4.117 -0.501 -0.649
C 1.255 -2.316 1.163
C -3.215 1.641 1.302
C -1.105 -0.001 0.042
H -3.125 -0.635 -0.301
H -3.906 0.880 1.675
H 2.911 2.401 -3.670
C 2.508 0.944 -2.222
H -2.491 2.335 -0.599
C -1.230 0.117 1.558
H -1.860 -0.704 1.920
C -3.107 1.516 -0.214

Rotational constants (GHz): 0.698, 0.352, 0.266